Calculated positions (Å) and forces (eV/Å, ±0.009), distorted molecules. Atoms in the order of the SMILES, hydrogens last

N#CC[C@H]1CC[C@@H](F)C1:

Energy above the relaxed shape: 0.326 eV

atom x y z Fx Fy Fz
N1 -0.038 1.059 3.706 -0.444 0.189 0.962
C2 0.504 0.731 2.749 0.510 0.003 -1.454
C3 1.120 0.397 1.447 -0.010 -0.810 0.507
C4 0.169 0.640 0.269 0.329 2.055 0.833
C5 0.824 0.281 -1.060 1.395 1.744 -0.102
C6 -0.266 -0.287 -1.881 0.061 -1.821 -2.133
C7 -1.043 -1.090 -0.896 -1.031 0.470 1.507
F8 -0.295 -2.204 -0.510 -0.097 0.022 -0.139
C9 -1.128 -0.118 0.342 1.261 -3.115 -0.472
H10 2.049 0.988 1.344 -0.377 -0.494 -0.002
H11 1.329 -0.698 1.492 0.261 0.764 -0.131
H12 -0.071 1.730 0.300 0.232 -0.652 -0.194
H13 1.618 -0.441 -0.906 0.045 -0.269 0.034
H14 1.312 1.177 -1.516 -0.379 -0.684 0.269
H15 0.097 -0.934 -2.731 -0.274 0.597 0.860
H16 -0.928 0.428 -2.340 -0.186 0.582 0.037
H17 -2.040 -1.426 -1.208 0.400 -0.106 -0.076
H18 -1.236 -0.713 1.253 0.018 0.062 -0.075
H19 -1.976 0.461 0.251 -1.716 1.465 -0.232

C=C[C@H](OC(=O)CN)OC(F)(F)F:

Energy above the relaxed shape: 1.961 eV

atom x y z Fx Fy Fz
C1 2.351 0.454 -1.836 -0.013 0.021 -0.027
C2 2.399 -0.024 -0.597 -0.013 -0.002 0.011
C3 1.202 -0.196 0.277 -0.063 -0.046 -0.010
O4 0.071 0.422 -0.293 -0.420 0.167 -0.367
C5 -1.071 -0.319 -0.365 0.067 -1.079 2.123
O6 -1.143 -1.479 -0.075 0.818 -1.261 -0.309
C7 -2.301 0.394 -0.584 3.897 5.106 -7.019
N8 -3.461 -0.144 -1.065 -2.198 -1.744 1.709
O9 1.506 0.460 1.508 -0.020 -0.004 -0.029
C10 0.844 0.026 2.597 0.014 0.007 -0.014
F11 -0.478 0.192 2.497 -0.003 -0.005 0.000
F12 1.272 0.720 3.634 -0.005 -0.001 0.008
F13 1.054 -1.269 2.837 -0.007 0.001 -0.003
H14 3.250 0.537 -2.427 -0.001 -0.005 0.002
H15 1.420 0.775 -2.278 0.004 -0.004 0.007
H16 3.331 -0.340 -0.149 0.003 -0.005 0.009
H17 0.979 -1.244 0.467 -0.010 -0.012 -0.007
H18 -2.338 1.347 -0.133 -0.489 0.716 1.280
H19 -1.887 1.024 -1.785 -0.452 -1.189 2.816
H20 -3.746 -0.601 -0.208 -1.457 -0.747 -0.250
H21 -3.344 -0.883 -1.746 0.350 0.089 0.073